Conformers, calculated (gas phase, atoms numbered as in the SMILES, hydrogens last, from a machine-learned potential, ±0.1 kcal/mol):

CN(C)[C@@]1(C)[C@H]2CCN[C@H]2C[C@@H](C[C@@H]2CCOC2)[C@@H]1C(=O)O

conformer: shape | ΔE (kcal/mol)
- 1: C1-N2-C4-C5 -51°; C11-C12-C13-C14 -98°; C12-C13-C14-C15 -179°; C12-C19-C20-O21 5°; C19-C20-O22-H52 16°; N2 on C4 equatorial; C5 on C4 axial; C7 on C6 axial; N9 on C10 equatorial; C13 on C12 equatorial; C20 on C19 equatorial; hydrogen bond O22-H···N2 1.68 Å | 0.00
- 2: C1-N2-C4-C5 170°; C11-C12-C13-C14 -56°; C12-C13-C14-C15 -59°; C12-C19-C20-O21 123°; C19-C20-O22-H52 179°; N2 on C4 equatorial; C5 on C4 axial; C7 on C6 axial; N9 on C10 equatorial; C13 on C12 equatorial; C20 on C19 equatorial | 1.26
- 3: C1-N2-C4-C5 -60°; C11-C12-C13-C14 58°; C12-C13-C14-C15 -84°; C12-C19-C20-O21 117°; C19-C20-O22-H52 179°; N2 on C4 equatorial; C5 on C4 axial; C7 on C6 axial; N9 on C10 equatorial; C13 on C12 equatorial; C20 on C19 equatorial | 1.45
- 4: C1-N2-C4-C5 -61°; C11-C12-C13-C14 47°; C12-C13-C14-C15 -179°; C12-C19-C20-O21 122°; C19-C20-O22-H52 180°; N2 on C4 equatorial; C5 on C4 axial; C7 on C6 axial; N9 on C10 equatorial; C13 on C12 equatorial; C20 on C19 equatorial | 2.12
- 5: C1-N2-C4-C5 -55°; C11-C12-C13-C14 -53°; C12-C13-C14-C15 -58°; C12-C19-C20-O21 108°; C19-C20-O22-H52 175°; N2 on C4 equatorial; C5 on C4 axial; C7 on C6 axial; N9 on C10 equatorial; C13 on C12 equatorial; C20 on C19 equatorial | 3.24

CSc1cnncc1Cn1ccc(N(C)C)c1

- 1: C1-S2-C3-C4 -1°; C7-C8-C9-N10 -2°; C8-C9-N10-C11 84°; C12-C13-N14-C15 -42° | 0.00
- 2: C1-S2-C3-C4 10°; C7-C8-C9-N10 120°; C8-C9-N10-C11 136°; C12-C13-N14-C15 174° | 1.01
- 3: C1-S2-C3-C4 -88°; C7-C8-C9-N10 110°; C8-C9-N10-C11 128°; C12-C13-N14-C15 42° | 1.40
- 4: C1-S2-C3-C4 -90°; C7-C8-C9-N10 109°; C8-C9-N10-C11 -52°; C12-C13-N14-C15 44° | 1.88

N#CC/N=C/CC(=O)O

- 1: C2-C3-N4-C5 -120°; N4-C5-C6-C7 129°; C5-C6-C7-O8 2°; C6-C7-O9-H15 180° | 0.00
- 2: C2-C3-N4-C5 124°; N4-C5-C6-C7 134°; C5-C6-C7-O8 7°; C6-C7-O9-H15 -180° | 0.31
- 3: C2-C3-N4-C5 119°; N4-C5-C6-C7 -121°; C5-C6-C7-O8 140°; C6-C7-O9-H15 -179° | 1.13
- 4: C2-C3-N4-C5 118°; N4-C5-C6-C7 -8°; C5-C6-C7-O8 -172°; C6-C7-O9-H15 -3°; hydrogen bond O9-H···N4 1.78 Å | 1.20